A distorted molecule: computed positions (Å) and forces (eV/Å, ±0.009); atoms in the order of the SMILES, hydrogens last

**Cc1ccc([C@@H](C=O)/C=C\CCO)cc1**

Energy above the relaxed shape: 10.785 eV

31
positions, forces
C -0.815 -5.034 -0.186 -6.214 3.653 -0.297
C -0.536 -3.532 -0.282 -1.515 -2.033 -0.067
C 0.620 -2.919 0.128 0.561 -4.460 0.731
C 0.783 -1.601 0.147 13.304 -7.462 4.965
C -0.109 -0.964 -0.245 -11.841 16.326 -7.372
C 0.205 0.783 -0.387 -1.545 -3.340 -2.823
C -0.102 1.309 -1.931 1.544 -2.591 2.781
O -0.595 2.361 -2.173 -0.385 0.594 -0.572
C -0.646 1.428 0.531 1.426 4.233 5.254
C -0.117 2.334 1.576 -13.224 -4.660 -3.939
C 1.036 2.878 1.484 11.280 -2.423 6.689
C 1.244 3.994 0.700 5.130 9.037 9.210
O 1.357 3.864 -0.496 -5.434 -2.666 -12.388
C -1.299 -1.293 -0.810 -2.365 -4.256 0.032
C -1.555 -2.793 -0.786 12.901 9.027 2.796
H 0.003 -5.434 0.128 4.481 -3.360 2.317
H -1.120 -5.380 -1.130 0.208 -0.578 -1.464
H -1.842 -5.231 0.392 2.653 0.374 -0.408
H 1.375 -3.592 0.469 0.676 -0.210 0.252
H 1.754 -1.172 0.316 0.265 -0.030 0.607
H 1.248 0.888 -0.221 0.904 0.261 0.112
H 0.290 0.524 -2.625 -0.484 0.749 -0.409
H -1.697 1.291 0.553 -0.770 -0.409 -0.212
H -0.918 3.010 2.041 0.775 -1.493 -0.220
H 1.840 1.981 1.280 -1.299 2.296 0.078
H 1.286 3.119 2.660 0.123 0.014 -2.561
H 0.698 4.931 1.106 -0.325 -1.266 -0.594
H 2.413 4.530 0.945 -2.495 -1.628 0.348
H 0.301 3.588 -0.809 4.116 0.782 0.184
H -2.115 -0.593 -1.140 1.195 -0.726 0.375
H -2.392 -2.918 -0.974 -13.646 -3.755 -3.404